Distorted molecules: calculated positions (Å) and forces (kcal/mol/Å, ±0.2); atoms in the order of the SMILES, hydrogens last

**O/C=C\[C@H](O)Oc1ccccc1**

Energy above the relaxed shape: 7.7 kcal/mol

22
positions, forces
O -2.565 -1.891 1.046 2.2 3.1 -0.2
C -2.683 -0.949 2.001 0.0 0.0 -0.1
C -1.999 0.196 2.123 0.6 -8.4 -8.8
C -0.941 0.740 1.220 16.7 3.6 -16.5
O -1.300 1.987 0.692 -0.2 -6.3 1.3
O -0.600 -0.201 0.134 -125.3 -4.8 87.9
C 0.471 -0.092 -0.531 84.9 13.7 -48.1
C 0.821 -1.203 -1.292 11.0 -2.9 -9.0
C 1.981 -1.181 -2.052 -1.9 -1.2 0.4
C 2.798 -0.054 -2.053 2.2 0.5 -1.2
C 2.436 1.050 -1.295 -0.6 0.8 1.0
C 1.269 1.048 -0.533 9.7 1.1 -5.3
H -1.863 -1.599 0.447 0.6 -0.9 -1.2
H -3.436 -1.209 2.731 -0.2 -0.2 0.2
H -2.240 0.823 2.968 1.7 1.0 -0.9
H -0.006 0.915 1.756 -0.8 -0.4 0.1
H -2.219 1.930 0.417 -0.1 0.2 0.0
H 0.183 -2.076 -1.275 -0.4 0.1 0.4
H 2.248 -2.048 -2.640 0.2 0.4 0.1
H 3.704 -0.037 -2.642 -0.3 0.0 0.1
H 3.057 1.935 -1.296 0.5 0.1 -0.3
H 0.981 1.927 0.018 -0.4 0.4 0.2

Bond to hydrogen, length, relaxed length, force on H away from its neighbour:
O1–H13 0.968 0.968 0.9
C2–H14 1.081 1.081 0.3
C3–H15 1.079 1.079 -0.5
C4–H16 1.092 1.092 -0.7
O5–H17 0.961 0.961 0.1
C8–H18 1.081 1.081 0.2
C9–H19 1.081 1.081 -0.3
C10–H20 1.081 1.081 -0.3
C11–H21 1.081 1.081 0.4
C12–H22 1.077 1.077 0.5

**O=C(CCCl)O/N=C/CO**

Energy above the relaxed shape: 11.4 kcal/mol

18
positions, forces
O 0.459 -0.321 -1.704 -18.0 5.7 14.4
C -0.352 0.196 -0.981 10.9 12.0 2.2
C -1.541 1.040 -1.399 2.7 -0.7 45.6
C -1.548 1.182 -2.843 12.7 15.2 -68.9
Cl -2.968 2.132 -3.344 -8.2 6.8 -1.7
O -0.327 0.217 0.394 26.0 -21.0 -1.8
N 0.803 -0.568 0.891 -19.6 6.5 -135.6
C 0.830 -0.555 2.087 -31.4 30.2 158.2
C 1.875 -1.318 2.811 16.7 3.9 13.6
O 2.719 -2.006 1.959 13.0 -7.2 -16.5
H -2.447 0.531 -1.032 5.0 4.4 -4.4
H -1.514 2.029 -0.871 2.6 -20.5 -10.8
H -0.664 1.735 -3.285 -20.8 -17.8 19.0
H -1.657 0.241 -3.398 6.2 4.8 10.7
H 0.078 0.031 2.720 22.2 -18.6 -20.4
H 2.470 -0.662 3.479 -7.3 2.8 -10.4
H 1.441 -2.035 3.490 -15.6 -5.2 5.9
H 2.441 -1.816 1.055 2.9 -1.5 0.8

Bond to hydrogen, length, relaxed length, force on H away from its neighbour:
C3–H11 1.102 1.090 -7.6
C3–H12 1.121 1.090 -23.1
C4–H13 1.133 1.084 -32.3
C4–H14 1.098 1.084 -10.1
C8–H15 1.144 1.086 -35.4
C9–H16 1.109 1.094 -8.5
C9–H17 1.079 1.095 13.4
O10–H18 0.965 0.963 -1.9

**C/C([SiH3])=C/N(C)C**

Energy above the relaxed shape: 22.8 kcal/mol

20
positions, forces
C 1.298 -2.124 0.768 -4.1 -9.7 -1.5
C 0.793 -0.736 0.417 -26.9 -35.4 12.3
Si 2.082 0.399 0.792 17.2 87.9 -95.3
C -0.517 -0.641 0.098 -4.5 5.8 -1.5
N -1.325 0.450 -0.152 3.0 -5.3 0.3
C -2.437 0.214 -1.051 -0.8 -0.4 0.2
C -0.731 1.757 -0.299 0.9 4.0 -0.8
H 0.508 -2.867 0.662 0.2 -1.6 0.1
H 1.660 -2.173 1.798 -0.1 -1.4 0.6
H 2.131 -2.424 0.130 -0.1 0.0 -0.1
H 1.941 1.450 1.738 -3.9 9.3 29.2
H 2.236 1.446 -0.628 -3.2 -32.2 45.7
H 3.390 -0.146 0.723 20.6 -18.7 11.6
H -1.088 -1.566 0.065 1.3 -0.2 -2.7
H -2.130 0.219 -2.104 0.2 0.2 0.6
H -2.888 -0.750 -0.829 -0.4 -0.4 0.0
H -3.189 0.988 -0.909 0.2 -0.2 0.1
H -0.096 1.977 0.556 1.0 -0.1 -1.2
H -0.141 1.851 -1.217 -0.4 -0.7 2.2
H -1.525 2.503 -0.320 -0.4 -0.9 0.3

Bond to hydrogen, length, relaxed length, force on H away from its neighbour:
C1–H8 1.090 1.090 0.9
C1–H9 1.093 1.093 0.6
C1–H10 1.091 1.091 0.0
Si3–H11 1.421 1.481 26.7
Si3–H12 1.771 1.477 -56.0
Si3–H13 1.419 1.479 25.6
C4–H14 1.088 1.088 -0.4
C6–H15 1.097 1.097 -0.5
C6–H16 1.087 1.087 0.5
C6–H17 1.088 1.088 -0.3
C7–H18 1.087 1.087 -0.4
C7–H19 1.095 1.095 -2.1
C7–H20 1.090 1.090 -0.3

**CS/C=C/C=N\c1ccc(F)cc1**

Energy above the relaxed shape: 9.9 kcal/mol

23
positions, forces
C -1.229 -1.811 -2.528 5.3 -21.2 -12.0
S 0.208 -1.604 -3.588 -8.7 -18.4 -24.8
C 1.280 -0.678 -2.655 -17.6 3.2 22.4
C 1.027 -0.208 -1.424 39.1 20.2 13.6
C 2.061 0.575 -0.700 19.3 -19.0 -57.9
N 2.036 1.102 0.438 -39.5 7.0 44.1
C 0.774 0.928 1.163 47.5 -6.5 -5.2
C 0.736 -0.056 2.165 -19.5 17.3 -3.0
C -0.447 -0.155 2.911 44.1 -63.3 29.1
C -1.498 0.652 2.648 -36.4 -10.3 34.9
F -2.614 0.487 3.448 17.5 9.1 -20.8
C -1.447 1.603 1.690 -32.9 52.3 -24.3
C -0.293 1.771 0.923 -11.4 -15.6 18.2
H -1.626 -0.847 -2.345 -9.3 20.2 14.6
H -0.942 -2.366 -1.631 -5.8 5.9 -1.3
H -1.995 -2.364 -3.098 13.5 2.0 4.4
H 2.208 -0.486 -3.133 15.5 3.9 -8.8
H 0.144 -0.394 -0.885 -24.3 -6.3 6.9
H 3.016 0.705 -1.250 -12.0 -2.7 3.3
H 1.601 -0.685 2.358 -5.8 3.6 -1.2
H -0.504 -0.957 3.712 -2.8 29.3 -24.3
H -2.313 2.305 1.561 21.4 -20.7 1.9
H -0.249 2.528 0.179 2.9 10.1 -10.2

Bond to hydrogen, length, relaxed length, force on H away from its neighbour:
C1–H14 1.058 1.087 24.4
C1–H15 1.093 1.089 -5.6
C1–H16 1.103 1.086 -12.6
C3–H17 1.061 1.084 18.2
C4–H18 1.051 1.079 25.1
C5–H19 1.110 1.088 -12.3
C8–H20 1.087 1.080 -6.9
C9–H21 1.135 1.081 -37.7
C12–H22 1.122 1.080 -29.7
C13–H23 1.062 1.081 14.5

**COC(=O)c1ccc(-c2ccccc2)cc1**

Energy above the relaxed shape: 13.6 kcal/mol

28
positions, forces
C 4.693 1.356 2.823 12.7 -5.9 12.9
O 3.598 1.176 1.914 -0.6 -9.6 18.6
C 2.641 0.348 2.419 -16.4 13.3 -44.3
O 2.676 -0.186 3.483 8.4 -5.4 21.0
C 1.505 0.183 1.433 25.7 14.2 -9.3
C 0.447 -0.617 1.783 -31.0 -23.6 -3.3
C -0.636 -0.833 0.875 52.5 20.9 12.5
C -0.616 -0.220 -0.376 25.8 22.2 26.1
C -1.752 -0.375 -1.246 -19.2 -7.0 -33.4
C -2.336 -1.646 -1.362 -60.2 28.6 -57.2
C -3.432 -1.862 -2.258 23.6 68.7 -3.5
C -3.898 -0.748 -3.074 10.7 -84.6 47.7
C -3.302 0.445 -2.910 0.2 68.3 -24.5
C -2.247 0.674 -2.052 10.3 -40.7 22.6
C 0.476 0.642 -0.706 -11.8 -27.8 25.6
C 1.547 0.810 0.159 -16.0 -1.4 11.6
H 5.131 0.365 3.110 -4.0 21.3 -12.7
H 5.412 2.048 2.348 -9.8 -15.7 3.1
H 4.348 1.799 3.764 -1.7 0.0 -6.4
H 0.446 -1.129 2.761 0.6 10.6 -14.0
H -1.432 -1.449 1.184 -19.8 -12.5 4.3
H -1.993 -2.466 -0.847 21.0 -35.8 29.5
H -3.922 -2.795 -2.347 -4.2 -19.7 0.2
H -4.724 -0.935 -3.714 -10.8 3.9 -12.6
H -3.661 1.312 -3.498 4.8 -14.0 7.7
H -1.772 1.612 -1.963 4.2 23.1 -1.2
H 0.445 1.108 -1.651 4.2 12.2 -21.1
H 2.357 1.479 -0.093 0.5 -3.9 0.1

Bond to hydrogen, length, relaxed length, force on H away from its neighbour:
C1–H17 1.121 1.086 -23.6
C1–H18 1.105 1.084 -17.5
C1–H19 1.096 1.088 -5.0
C6–H20 1.104 1.080 -17.3
C7–H21 1.053 1.082 23.5
C10–H22 1.027 1.083 50.4
C11–H23 1.058 1.081 19.3
C12–H24 1.062 1.081 15.3
C13–H25 1.107 1.081 -16.6
C14–H26 1.055 1.082 22.3
C15–H27 1.054 1.082 24.2
C16–H28 1.080 1.079 -2.1

**C#CCC(O)(O)CCC(C)=O**

Energy above the relaxed shape: 11.8 kcal/mol

23
positions, forces
C -3.089 2.145 1.279 -67.3 75.2 -36.9
C -2.332 1.345 1.667 79.2 -92.6 43.9
C -1.382 0.279 2.156 -20.2 21.3 -17.7
C -0.233 0.029 1.141 -5.5 -24.6 39.0
O 0.594 -0.869 1.851 -5.4 -0.1 5.6
O 0.478 1.182 0.868 8.2 20.3 4.9
C -0.764 -0.579 -0.132 22.3 62.4 -40.8
C 0.122 -0.252 -1.374 15.5 -57.5 45.2
C 1.500 -0.894 -1.304 12.7 -2.5 -36.7
C 2.400 -0.632 -2.556 -1.0 40.7 71.1
O 1.899 -1.621 -0.416 -4.5 5.7 -0.3
H -3.752 2.903 0.912 5.3 -7.2 3.8
H -1.925 -0.660 2.348 4.7 8.1 -4.8
H -0.960 0.599 3.107 3.9 -0.3 0.1
H 1.158 -1.323 1.214 2.9 0.1 -4.7
H 0.865 1.463 1.718 -4.9 -3.6 -14.5
H -1.693 -0.093 -0.365 -16.3 -0.5 2.1
H -0.896 -1.599 -0.008 -6.5 -43.5 5.3
H -0.298 -0.620 -2.280 -14.3 -8.5 -16.8
H 0.277 0.764 -1.499 2.5 47.8 -2.2
H 1.883 -0.808 -3.436 -21.1 -10.6 -38.4
H 2.643 0.467 -2.514 -1.7 -22.7 -3.8
H 3.292 -1.208 -2.444 11.9 -7.6 -3.5

Bond to hydrogen, length, relaxed length, force on H away from its neighbour:
C1–H12 1.072 1.061 -9.7
C3–H13 1.102 1.090 -10.1
C3–H14 1.089 1.091 1.5
O5–H15 0.964 0.970 4.8
O6–H16 0.975 0.961 -15.6
C7–H17 1.074 1.090 13.4
C7–H18 1.036 1.090 44.3
C8–H19 1.064 1.094 22.9
C8–H20 1.035 1.091 47.5
C10–H21 1.036 1.090 45.0
C10–H22 1.126 1.091 -22.7
C10–H23 1.068 1.085 13.7